Reaction thermochemistry, computed (gas phase, 298.15 K, ±0.03 eV):

reaction: type, heat of reaction (eV), Gibbs energy of reaction (eV)
CC(=O)NC1C=CC=C1 + hydrogen bromide (Br) → CC(=O)NC1C=CCC1Br: addition of hydrogen bromide to the C=C bond, -0.695, -0.207
CC(=O)NC1C=CC=C1 + hydrogen chloride (Cl) → CC(=O)NC1C=CCC1Cl: addition of hydrogen chloride to the C=C bond, -0.611, -0.128